Calculated enthalpies of isomers (gas phase, 298.15 K)

**C8H14NO2P (±0.2 kcal/mol)**

isomer: enthalpy above the lowest of these (kcal/mol)
CC(=O)CCC(=O)/N=C/P(C)C: 0.0
CC(=O)CCC(=O)/N=C\P(C)C: 1.4

**C8H14O4 (±0.5 kcal/mol)**

CC(=O)O[C@@H]1CCC[C@@H](CO)O1: 0.0
CC(=O)COC(=O)[C@@H](O)C(C)C: 0.8
CC(=O)[C@@H](O)C(=O)OCC(C)C: 1.8
CO[C@@H]1CCC[C@@H](OC(C)=O)O1: 5.8
CC(C)(C)COC(=O)[C@@H](O)C=O: 7.0
CC(C)(C)[C@@H](O)C(=O)OCC=O: 7.4
COC(=O)[C@@H]1CCC[C@H](CO)O1: 10.2
COC(=O)[C@@H]1CCC[C@@H](OC)O1: 14.8
C=CCCOCOCCC(=O)O: 24.9
O=C(O)COCOCC1CCC1: 32.0
C=C(C)COCOCC(=O)OC: 35.3
CC(=O)OCOCOCC1CC1: 36.4

**C13H15NO3 (±0.3 kcal/mol)**

COc1ccc(CC(=O)/C=C\NC(C)=O)cc1: 0.0
COc1ccc(CC(=O)/C=C/NC(C)=O)cc1: 5.4